Bond lengths and angles, calculated (gas phase, atoms numbered as in the SMILES, hydrogens last)

CS[C@H]1N[C@H]1c1ccc(Cl)cc1:

bond: length (Å)
C1-S2: 1.802
S2-C3: 1.775
C3-N4: 1.459
N4-C5: 1.465
C5-C6: 1.483
C6:C7: 1.395
C7:C8: 1.389
C8:C9: 1.388
C9-Cl10: 1.733
C9:C11: 1.388
C11:C12: 1.390
C5-C3: 1.498
C12:C6: 1.393
C1-H13: 1.087
C1-H14: 1.088
C1-H15: 1.088
C3-H16: 1.084
N4-H17: 1.012
C5-H18: 1.084
C7-H19: 1.083
C8-H20: 1.080
C11-H21: 1.080
C12-H22: 1.080

angle: value (degrees)
C1-S2-C3: 97.9
S2-C3-N4: 115.2
S2-C3-C5: 122.4
N4-C3-C5: 59.4
C3-N4-C5: 61.6
N4-C5-C6: 118.2
N4-C5-C3: 59.0
C6-C5-C3: 123.1
C5-C6-C7: 119.1
C5-C6-C12: 121.8
C7-C6-C12: 119.1
C6-C7-C8: 121.0
C7-C8-C9: 118.9
C8-C9-Cl10: 119.4

C[Si](C)(C)[C@H]1N[C@@H]1B(O)O:

bond: length (Å)
C1-Si2: 1.870
Si2-C3: 1.867
Si2-C4: 1.865
Si2-C5: 1.868
C5-N6: 1.478
N6-C7: 1.483
C7-B8: 1.562
B8-O9: 1.360
B8-O10: 1.359
C7-C5: 1.505
C1-H11: 1.091
C1-H12: 1.091
C1-H13: 1.090
C3-H14: 1.091
C3-H15: 1.091
C3-H16: 1.091
C4-H17: 1.091
C4-H18: 1.091
C4-H19: 1.090
C5-H20: 1.087
N6-H21: 1.014
C7-H22: 1.084
O9-H23: 0.959
O10-H24: 0.966

angle: value (degrees)
C1-Si2-C3: 109.6
C1-Si2-C4: 110.3
C1-Si2-C5: 109.0
C3-Si2-C4: 110.3
C3-Si2-C5: 108.9
C4-Si2-C5: 108.8
Si2-C5-N6: 121.4
Si2-C5-C7: 120.8
N6-C5-C7: 59.6
C5-N6-C7: 61.1
N6-C7-B8: 112.3
N6-C7-C5: 59.3
B8-C7-C5: 117.9
C7-B8-O9: 120.3

C[Si](C)(C)[C@H]1N[C@H]1C#N:

bond: length (Å)
C1-Si2: 1.865
Si2-C3: 1.862
Si2-C4: 1.865
Si2-C5: 1.886
C5-N6: 1.484
N6-C7: 1.466
C7-C8: 1.444
C8#N9: 1.158
C7-C5: 1.496
C1-H10: 1.091
C1-H11: 1.091
C1-H12: 1.091
C3-H13: 1.091
C3-H14: 1.090
C3-H15: 1.091
C4-H16: 1.092
C4-H17: 1.090
C4-H18: 1.092
C5-H19: 1.086
N6-H20: 1.016
C7-H21: 1.080

angle: value (degrees)
C1-Si2-C3: 110.9
C1-Si2-C4: 110.1
C1-Si2-C5: 106.3
C3-Si2-C4: 111.2
C3-Si2-C5: 109.0
C4-Si2-C5: 109.2
Si2-C5-N6: 122.4
Si2-C5-C7: 124.3
N6-C5-C7: 59.0
C5-N6-C7: 60.9
N6-C7-C8: 119.3
N6-C7-C5: 60.1
C8-C7-C5: 119.2
C7-C8-N9: 179.3

C[Si](C)(C)[C@H]1N[C@@H]1C#N:

bond: length (Å)
C1-Si2: 1.863
Si2-C3: 1.865
Si2-C4: 1.863
Si2-C5: 1.878
C5-N6: 1.486
N6-C7: 1.466
C7-C8: 1.443
C8#N9: 1.158
C7-C5: 1.496
C1-H10: 1.091
C1-H11: 1.090
C1-H12: 1.091
C3-H13: 1.091
C3-H14: 1.091
C3-H15: 1.091
C4-H16: 1.090
C4-H17: 1.091
C4-H18: 1.091
C5-H19: 1.086
N6-H20: 1.014
C7-H21: 1.081

angle: value (degrees)
C1-Si2-C3: 111.3
C1-Si2-C4: 110.9
C1-Si2-C5: 107.6
C3-Si2-C4: 110.9
C3-Si2-C5: 108.5
C4-Si2-C5: 107.5
Si2-C5-N6: 114.9
Si2-C5-C7: 121.3
N6-C5-C7: 58.9
C5-N6-C7: 60.9
N6-C7-C8: 118.2
N6-C7-C5: 60.2
C8-C7-C5: 118.0
C7-C8-N9: 178.9

C[Si](C)(C)[C@H]1N[C@@H]1C(N)=O:

bond: length (Å)
C1-Si2: 1.863
Si2-C3: 1.866
Si2-C4: 1.869
Si2-C5: 1.872
C5-N6: 1.485
N6-C7: 1.463
C7-C8: 1.497
C8-N9: 1.354
C8=O10: 1.217
C7-C5: 1.494
C1-H11: 1.090
C1-H12: 1.091
C1-H13: 1.091
C3-H14: 1.091
C3-H15: 1.091
C3-H16: 1.091
C4-H17: 1.091
C4-H18: 1.091
C4-H19: 1.090
C5-H20: 1.086
N6-H21: 1.014
C7-H22: 1.082
N9-H23: 1.003
N9-H24: 1.005

angle: value (degrees)
C1-Si2-C3: 110.6
C1-Si2-C4: 110.5
C1-Si2-C5: 108.5
C3-Si2-C4: 110.0
C3-Si2-C5: 108.7
C4-Si2-C5: 108.5
Si2-C5-N6: 121.9
Si2-C5-C7: 120.7
N6-C5-C7: 58.8
C5-N6-C7: 60.9
N6-C7-C8: 116.7
N6-C7-C5: 60.3
C8-C7-C5: 119.7
C7-C8-N9: 114.3

C[Si](C)(C)[C@H]1N[C@@H]1C=O:

bond: length (Å)
C1-Si2: 1.864
Si2-C3: 1.867
Si2-C4: 1.864
Si2-C5: 1.873
C5-N6: 1.476
N6-C7: 1.457
C7-C8: 1.482
C8=O9: 1.211
C7-C5: 1.506
C1-H10: 1.091
C1-H11: 1.091
C1-H12: 1.091
C3-H13: 1.091
C3-H14: 1.091
C3-H15: 1.091
C4-H16: 1.091
C4-H17: 1.091
C4-H18: 1.090
C5-H19: 1.087
N6-H20: 1.018
C7-H21: 1.082
C8-H22: 1.102

angle: value (degrees)
C1-Si2-C3: 111.0
C1-Si2-C4: 110.6
C1-Si2-C5: 108.2
C3-Si2-C4: 110.5
C3-Si2-C5: 108.5
C4-Si2-C5: 107.9
Si2-C5-N6: 115.6
Si2-C5-C7: 121.4
N6-C5-C7: 58.5
C5-N6-C7: 61.8
N6-C7-C8: 117.1
N6-C7-C5: 59.7
C8-C7-C5: 115.5
C7-C8-O9: 122.9